# Electron affinities of radicals, computed (isolated molecules, 298.15 K, ±2 kJ/mol)

radical: anion, electron affinity (kJ/mol)
COC1CCCC1C[O]: COC1CCCC1C[O-], 194
[C]#CCOCC#C: [C-]#CCOCC#C, 314
[O]B(O)C1OC1C(F)(F)F: [O-]B(O)C1OC1C(F)(F)F, 356